## Reaction thermochemistry, computed (isolated molecules, 298.15 K, ±0.8 kcal/mol)

reaction: type; reaction enthalpy (kcal/mol)
Nc1ccc2c(Br)c[nH]c2c1 + O[N+](=O)[O-] -> Nc1ccc2c(Br)c([N+](=O)[O-])[nH]c2c1 + O: nitration of the aromatic ring with nitric acid; -28.3
Nc1ccc2c(Br)c[nH]c2c1 + ClCl -> Nc1cc2[nH]cc(Br)c2cc1Cl + Cl: chlorination of the aromatic ring; -29.9